**Computed geometry (isolated molecules, Å, at the energy minimum)**

38
C12H24SSi
H 0.0037 -3.4965 -1.8172
H 0.1891 -1.1615 3.9147
H -1.9175 -0.8658 2.6991
H -1.6476 0.5342 0.5753
S 0.6789 0.4695 2.3056
H 2.4109 1.0935 -1.9999
H 0.8256 1.4323 -2.6914
H -0.5842 -1.4119 -3.0897
H -0.9370 3.2314 0.8163
C 0.1872 -1.1883 2.8254
C -1.2707 -1.5652 0.7717
H 2.5981 3.7275 0.2857
C -1.1847 -1.5683 2.2961
H -1.0113 0.6804 -1.8369
C -0.9439 -0.1917 0.1544
H 3.1728 2.1415 0.8078
H -2.3159 -1.7728 0.5121
C -0.4327 -2.6747 0.1335
H 1.2245 -0.3988 0.1583
H -0.3085 4.1191 -0.5717
H -1.4486 -2.5639 2.6648
H 1.9434 2.7519 -2.3543
H 0.6277 -2.5205 0.3482
C -0.6349 -2.7287 -1.3779
H -1.3885 2.7481 -0.8188
C 2.2970 2.7893 0.7561
Si 0.9260 2.0059 -0.2412
C -1.1902 -0.2816 -1.3568
C 0.4696 0.3133 0.5068
C 1.5730 1.7929 -1.9864
C -0.5698 3.1248 -0.2057
H 0.7047 -1.1375 -1.9375
H -1.6692 -3.0178 -1.5873
H 0.9493 -1.9022 2.5113
C -0.3591 -1.3740 -2.0224
H 1.9862 3.0073 1.7774
H -2.2501 -0.5085 -1.5093
H -0.7031 -3.6328 0.5837
SMILES: C[Si](C)(C)[C@H]1SCC[C@@H]2CCCC[C@@H]21

41
C12H21N3O2S2Si
H -2.1635 -1.5602 -2.1735
N 2.0776 -2.8572 -3.8836
H -2.5757 0.0539 3.7399
H -0.7560 2.8425 4.0160
H 0.8454 -0.4216 -0.3010
H 0.0007 3.1565 2.4483
C 0.9037 -2.6583 -4.4880
N 1.0857 -2.1672 -1.8237
H -1.1590 -2.0605 -4.3138
O -0.3821 2.8294 -0.5412
H 2.1411 0.8289 2.8346
O 1.5736 2.1025 0.8045
C -1.5397 -0.1914 3.9786
H -1.7156 2.7400 2.5402
S -2.5128 0.0879 0.8137
H -2.2098 1.6121 -0.8023
C 1.3928 0.3069 3.4265
H 0.8662 -2.8675 -5.5492
H -1.4216 -1.2736 3.8983
C -1.0647 0.0349 -1.2889
C -0.0873 -1.9694 -2.4424
C -0.2168 -2.2105 -3.8072
H 2.1543 2.7726 -1.8290
S 0.6790 1.8873 -0.2971
H 1.5729 -0.7674 3.3497
C -0.0098 0.2436 -0.1686
C 2.0969 -2.5986 -2.5781
H 1.0688 1.6089 -2.6309
N -2.3190 0.6021 -0.8125
H 2.4309 1.0219 -1.6184
C 1.6806 1.7962 -1.7538
H -0.7931 0.5703 -2.2014
C -1.2304 -1.4524 -1.6228
C -0.7001 -0.0619 1.1703
Si -0.3375 0.7265 2.8722
C -0.7311 2.5422 2.9662
H -0.5234 -1.1287 1.3442
H -1.3697 0.0819 5.0218
H 3.0384 -2.7587 -2.0693
H 1.5243 0.5856 4.4740
H -1.3142 -2.0293 -0.7020
SMILES: C[Si](C)(C)[C@H]1SN[C@H](Cc2ccncn2)[C@H]1S(C)(=O)=O